Calculated positions (Å), a relaxed molecule. Atoms in the order of the SMILES, hydrogens last

| atom | x (Å) | y (Å) | z (Å) |
| --- | --- | --- | --- |
| C1 | -1.236 | 1.317 | 2.175 |
| C2 | -0.953 | 0.040 | 1.420 |
| C3 | -1.519 | -0.017 | 0.011 |
| S4 | -1.027 | 1.416 | -0.988 |
| C5 | -1.414 | 0.660 | -2.569 |
| O6 | -2.054 | 2.462 | -0.744 |
| O7 | 0.488 | -0.072 | 1.321 |
| C8 | 0.965 | -1.299 | 1.078 |
| O9 | 0.323 | -2.314 | 1.116 |
| C10 | 2.418 | -1.227 | 0.688 |
| C11 | 2.513 | -0.911 | -0.783 |
| O12 | 1.579 | -0.787 | -1.531 |
| O13 | 3.791 | -0.790 | -1.172 |
| H14 | -0.828 | 1.248 | 3.182 |
| H15 | -2.310 | 1.479 | 2.235 |
| H16 | -0.798 | 2.176 | 1.673 |
| H17 | -1.317 | -0.827 | 1.970 |
| H18 | -2.610 | 0.009 | 0.026 |
| H19 | -1.175 | -0.924 | -0.486 |
| H20 | -0.707 | -0.146 | -2.753 |
| H21 | -2.442 | 0.302 | -2.552 |
| H22 | -1.302 | 1.441 | -3.317 |
| H23 | 2.900 | -2.184 | 0.874 |
| H24 | 2.942 | -0.450 | 1.244 |
| H25 | 3.778 | -0.597 | -2.118 |

Bonds of each atom but hydrogen, with their lengths:
C1: C2 1.510, H14 1.089, H15 1.088, H16 1.087
C2: C1 1.510, C3 1.520, O7 1.449, H17 1.089
C3: C2 1.520, S4 1.815, H18 1.091, H19 1.090
S4: C3 1.815, C5 1.795, O6 1.486
C5: S4 1.795, H20 1.088, H21 1.089, H22 1.087
O6: S4 1.486
O7: C2 1.449, C8 1.339
C8: O7 1.339, O9 1.202, C10 1.506
O9: C8 1.202
C10: C8 1.506, C11 1.508, H23 1.088, H24 1.090
C11: C10 1.508, O12 1.203, O13 1.341
O12: C11 1.203
O13: C11 1.341, H25 0.966

Double bonds: S4=O6, C8=O9, C11=O12

C2 [C@@H]: H17, C3, O7 clockwise seen from C1

SMILES: C[C@@H](C[S@@](C)=O)OC(=O)CC(=O)O